Dissociation curves (computed, gas phase, molecules kept rigid in the shapes that they have in contact, zero with the same shapes far apart, from a machine-learned potential, ±0.1 kcal/mol):

**NCCN=C=O and CC(N)=O, N···H**

distance (Å)	interaction energy (kcal/mol)
1.65	-5.5
1.85	-9.6
2.05	-10.6
2.25	-10.0
2.45	-8.9
2.75	-7.0
3.05	-5.4
3.55	-3.4
4.05	-2.1
5.05	-1.0
6.05	-0.5
8.05	-0.2

**FC(F)/C=C/Cl and Clc1ccccc1, Cl···C**

distance (Å)	interaction energy (kcal/mol)
3.45	-2.8
3.65	-4.6
3.85	-5.0
4.05	-4.8
4.25	-4.3
4.55	-3.4
4.85	-2.6
5.35	-1.7
5.85	-1.1
6.85	-0.5
7.85	-0.3
9.85	-0.1

**N[C@@H](CF)CBr and CSC, H···S**

distance (Å)	interaction energy (kcal/mol)
2.32	-2.4
2.52	-4.0
2.72	-4.4
2.92	-4.2
3.12	-3.7
3.42	-2.9
3.72	-2.2
4.22	-1.4
4.72	-0.9
5.72	-0.4
6.72	-0.2
8.72	-0.1